## Geometry (computed, isolated molecules, Å, at the energy minimum)

### O/N=C\[C@H]1[C@H](C(F)(F)F)CN[C@]23CC[C@H]2SCC[C@H]13, C12H17F3N2OS

Rotational constants (GHz): 0.579, 0.250, 0.201

36
O/N=C\[C@H]1[C@H](C(F)(F)F)CN[C@]23CC[C@H]2SCC[C@H]13
O 1.224 1.176 3.346
N 2.052 1.706 2.343
C 1.537 1.583 1.183
C 0.240 0.928 0.814
C -0.627 1.793 -0.107
C -0.893 3.171 0.455
F -1.804 3.822 -0.285
F 0.207 3.932 0.469
F -1.362 3.127 1.706
C -1.970 1.091 -0.374
N -1.814 -0.356 -0.246
C -0.577 -0.825 -0.827
C -0.224 -0.486 -2.314
C 0.311 -1.922 -2.472
C -0.566 -2.313 -1.268
S -0.108 -3.636 -0.153
C 1.255 -2.809 0.693
C 0.827 -1.457 1.233
C 0.559 -0.431 0.135
H 1.716 1.389 4.141
H 2.162 1.982 0.392
H -0.329 0.729 1.720
H -0.101 1.965 -1.048
H -2.706 1.423 0.359
H -2.327 1.393 -1.363
H -2.605 -0.824 -0.669
H 0.469 0.333 -2.500
H -1.133 -0.334 -2.898
H 0.124 -2.444 -3.406
H 1.371 -1.986 -2.229
H -1.567 -2.568 -1.624
H 2.114 -2.716 0.025
H 1.537 -3.481 1.502
H 1.607 -1.062 1.887
H -0.076 -1.577 1.835
H 1.478 -0.316 -0.453

### CCc1cccc(C(=O)OCC(F)(F)F)c1, C11H11F3O2

Rotational constants (GHz): 1.446, 0.203, 0.187

27
CCc1cccc(C(=O)OCC(F)(F)F)c1
C -0.094 -1.194 4.109
C 0.063 -2.125 2.908
C 0.524 -1.383 1.685
C 1.883 -1.225 1.410
C 2.314 -0.500 0.304
C 1.390 0.084 -0.552
C 0.029 -0.068 -0.287
C -1.012 0.523 -1.159
O -2.200 0.440 -0.981
O -0.484 1.190 -2.212
C -1.455 1.768 -3.066
C -0.700 2.454 -4.176
F 0.107 3.410 -3.716
F -1.572 3.022 -5.014
F 0.043 1.599 -4.877
C -0.397 -0.795 0.823
H -0.822 -0.412 3.894
H 0.853 -0.711 4.347
H -0.429 -1.741 4.988
H -0.890 -2.613 2.696
H 0.779 -2.913 3.146
H 2.612 -1.680 2.069
H 3.371 -0.392 0.108
H 1.713 0.646 -1.415
H -2.107 1.010 -3.492
H -2.057 2.504 -2.537
H -1.460 -0.898 0.998

### CC#CCC(=O)NCc1cccs1, C10H11NOS

Rotational constants (GHz): 1.027, 0.386, 0.317

24
CC#CCC(=O)NCc1cccs1
C 3.145 2.755 1.280
C 2.284 1.648 1.685
C 1.572 0.743 2.045
C 0.699 -0.360 2.434
C 0.145 -1.203 1.290
O -0.677 -2.076 1.510
N 0.643 -0.941 0.061
C 0.104 -1.611 -1.108
C -1.140 -0.963 -1.638
C -2.423 -1.124 -1.191
C -3.354 -0.306 -1.888
C -2.760 0.462 -2.849
S -1.072 0.192 -2.910
H 4.043 2.388 0.786
H 3.449 3.336 2.148
H 2.624 3.419 0.593
H 1.224 -1.048 3.097
H -0.164 0.008 2.988
H 1.212 -0.118 -0.047
H 0.879 -1.639 -1.872
H -0.125 -2.633 -0.814
H -2.672 -1.797 -0.384
H -4.414 -0.291 -1.688
H -3.224 1.158 -3.527